Vibrations, calculated (isolated molecules, harmonic)

**CC(=O)OCSSCC(C)C, C7H14O2S2**

Vibrational wavenumbers, cm⁻¹: 15, 48, 50, 61, 79, 85, 117, 171, 204, 224, 238, 276, 322, 341, 364, 410, 427, 465, 520, 605, 658, 727, 729, 816, 830, 873, 933, 961, 971, 976, 1005, 1061, 1072, 1101, 1144, 1205, 1245, 1253, 1277, 1303, 1349, 1362, 1376, 1405, 1410, 1421, 1452, 1456, 1479, 1486, 1493, 1497, 1509, 1515, 1809, 3026, 3027, 3028, 3060, 3064, 3088, 3095, 3098, 3106, 3110, 3123, 3138, 3172, 3184
Zero-point energy: 129.4 kcal/mol
Entropy at 298.15 K (vibrations below 60 cm^-1 counted as 60): 508.0 J/(mol K)
Rotational constants (GHz): 0.947, 0.656, 0.458

**BCCCl, C2H6BCl**

Vibrational wavenumbers, cm⁻¹: 40, 159, 217, 354, 549, 717, 820, 844, 975, 1063, 1091, 1153, 1232, 1283, 1304, 1340, 1426, 1498, 2591, 2672, 3011, 3042, 3091, 3150
Zero-point energy: 48.1 kcal/mol
Entropy at 298.15 K (vibrations below 60 cm^-1 counted as 60): 317.2 J/(mol K)
Rotational constants (GHz): 27.959, 2.486, 2.348